## Calculated bond lengths and angles of CCOc1ccc2ccc(C)c(C)c2c1 (gas phase, atoms numbered as in the SMILES, hydrogens last)

bond,length (Å)
C1-C2,1.508
C2-O3,1.419
O3-C4,1.358
C4:C5,1.416
C5:C6,1.364
C6:C7,1.419
C7:C8,1.411
C8:C9,1.369
C9:C10,1.415
C10-C11,1.507
C10:C12,1.384
C12-C13,1.503
C12:C14,1.427
C14:C15,1.423
C15:C4,1.374
C14:C7,1.417
C1-H16,1.088
C1-H17,1.088
C1-H18,1.089
C2-H19,1.094
C2-H20,1.093
C5-H21,1.080
C6-H22,1.082
C8-H23,1.082
C9-H24,1.082
C11-H25,1.090
C11-H26,1.088
C11-H27,1.090
C13-H28,1.085
C13-H29,1.092
C13-H30,1.091
C15-H31,1.077

angle,value (degrees)
C1-C2-O3,107.2
C2-O3-C4,117.3
O3-C4-C5,114.4
O3-C4-C15,124.9
C5-C4-C15,120.7
C4-C5-C6,119.8
C5-C6-C7,121.2
C6-C7-C8,121.6
C6-C7-C14,119.1
C8-C7-C14,119.3
C7-C8-C9,120.2
C8-C9-C10,121.4
C9-C10-C11,118.3
C9-C10-C12,119.7